**Conformers of CC(C)[C@H]1CCC[C@@](O)(CO)CC1 (calculated, isolated molecules, atoms numbered as in the SMILES, hydrogens last, from a machine-learned potential, ±0.004 eV)**

| conformer | shape | energy above the lowest (eV) |
| --- | --- | --- |
| 1 | C1-C2-C4-C5 -65°; C7-C8-O9-H28 -81°; C7-C8-C10-O11 -171°; C8-C10-O11-H31 49°; hydrogen bond O11-H···O9 2.20 Å | 0.000 |
| 2 | C1-C2-C4-C5 -74°; C7-C8-O9-H28 48°; C7-C8-C10-O11 -170°; C8-C10-O11-H31 40°; hydrogen bond O11-H···O9 2.21 Å | 0.005 |
| 3 | C1-C2-C4-C5 61°; C7-C8-O9-H28 166°; C7-C8-C10-O11 -170°; C8-C10-O11-H31 163°; hydrogen bond O9-H···O11 2.21 Å | 0.020 |
| 4 | C1-C2-C4-C5 -75°; C7-C8-O9-H28 -165°; C7-C8-C10-O11 -55°; C8-C10-O11-H31 -47° | 0.025 |
| 5 | C1-C2-C4-C5 74°; C7-C8-O9-H28 -51°; C7-C8-C10-O11 -59°; C8-C10-O11-H31 -52° | 0.052 |